**Tautomeric equilibria (calculated, isolated molecules, 298.15 K, ±2 kJ/mol)**

| tautomer A | tautomer B | ΔH (A to B) (kJ/mol) | ΔG (A to B) (kJ/mol) |
| --- | --- | --- | --- |
| O=C1C=NC=C(c2ccccc2)C1 | Oc1cncc(-c2ccccc2)c1 | -85.7 | -82.8 |